## Computed vibrations of C[C@H]1[C@@H]2C=CC=C[C@H]12, C8H10 (isolated molecules, harmonic)

Vibrational wavenumbers, cm⁻¹: 170, 197, 238, 282, 340, 436, 531, 602, 620, 656, 749, 776, 845, 894, 946, 956, 969, 978, 984, 1023, 1073, 1081, 1101, 1144, 1150, 1189, 1203, 1238, 1320, 1359, 1419, 1430, 1451, 1481, 1498, 1510, 1605, 1678, 3031, 3105, 3106, 3149, 3151, 3161, 3173, 3178, 3192, 3202
Zero-point energy: 4.251 eV
Entropy at 298.15 K (vibrations below 60 cm^-1 counted as 60): 341.0 J/(mol K)
Rotational constants (GHz): 4.220, 1.787, 1.420